## Calculated reaction enthalpies from bond strengths (isolated molecules, 298.15 K, bond dissociation enthalpies in kJ/mol, machine-learned potential, ±2 kJ/mol)

C=CCCC(=S)CCO + F → OCF + C=CCCC(C)=S
Broken: C-C in C=CCCC(=S)CCO 294.3, F-H in F 570.3
Formed: C-F in OCF 487.8, C-H in C=CCCC(C)=S 349.8
ΔH = 864.6 - 837.6 = 27.0 kJ/mol

C=CCCC=S + ClCl → S=CCCCl + C=CCl
Broken: C-C in C=CCCC=S 419.7, Cl-Cl in ClCl 242.0
Formed: C-Cl in S=CCCCl 351.1, C-Cl in C=CCl 396.0
ΔH = 661.7 - 747.1 = -85.4 kJ/mol

CC(=O)CC(=S)CO + N → CC(=O)CN + OCC=S
Broken: C-C in CC(=O)CC(=S)CO 333.9, N-H in N 448.6
Formed: C-N in CC(=O)CN 337.7, C-H in OCC=S 391.9
ΔH = 782.5 - 729.6 = 52.9 kJ/mol